## Bond strengths, calculated (gas phase, 298.15 K, ±0.02 eV)

### C=CC1CNCN1

| bond | radicals formed | bond dissociation enthalpy (eV) |
| --- | --- | --- |
| C-H | C=C[C]1CNCN1 + hydrogen atom, [H] | 3.345 |
| C-H | C=CC1CN[CH]N1 + hydrogen atom, [H] | 3.898 |
| N-H | C=CC1C[N]CN1 + hydrogen atom, [H] | 3.991 |
| C-H | C=CC1[CH]NCN1 + hydrogen atom, [H] | 4.009 |
| N-H | C=CC1CNC[N]1 + hydrogen atom, [H] | 4.015 |
| C-C | vinyl radical, [CH]=C + [CH]1CNCN1 | 4.066 |
| C-H | C=[C]C1CNCN1 + hydrogen atom, [H] | 4.693 |
| C-H | [CH]=CC1CNCN1 + hydrogen atom, [H] | 4.824 |

### COc1ccnc(C=O)c1

| bond | radicals formed | bond dissociation enthalpy (eV) |
| --- | --- | --- |
| C-O | methyl radical, [CH3] + [O]c1ccnc(C=O)c1 | 3.224 |
| C-H | COc1ccnc([C]=O)c1 + hydrogen atom, [H] | 4.064 |
| C-C | COc1c[c]ncc1 + formyl radical, [CH]=O | 4.095 |
| C-H | [CH2]Oc1ccnc(C=O)c1 + hydrogen atom, [H] | 4.294 |
| C-O | methoxy radical, C[O] + O=Cc1c[c]ccn1 | 4.513 |
| C-H | COc1c[c]nc(C=O)c1 + hydrogen atom, [H] | 4.704 |
| C-H | COc1[c]cnc(C=O)c1 + hydrogen atom, [H] | 4.957 |
| C-H | COc1[c]c(C=O)ncc1 + hydrogen atom, [H] | 4.995 |

### CP(C)c1ccc(NO)cc1

| bond | radicals formed | bond dissociation enthalpy (eV) |
| --- | --- | --- |
| N-O | CP(C)c1ccc([NH])cc1 + hydroxyl radical, [OH] | 2.159 |
| C-P | methyl radical, [CH3] + C[P]c1ccc(NO)cc1 | 3.022 |
| O-H | CP(C)c1ccc(N[O])cc1 + hydrogen atom, [H] | 3.102 |
| N-H | CP(C)c1ccc([N]O)cc1 + hydrogen atom, [H] | 3.214 |
| C-N | CP(C)c1cc[c]cc1 + [NH]O | 3.677 |
| C-P | C[P]C + ONc1cc[c]cc1 | 3.744 |
| C-H | [CH2]P(C)c1ccc(NO)cc1 + hydrogen atom, [H] | 4.200 |
| C-H | CP(C)c1[c]cc(NO)cc1 + hydrogen atom, [H] | 4.826 |
| C-H | CP(C)c1c[c]c(NO)cc1 + hydrogen atom, [H] | 4.888 |